Dissociation curves of trimethylamine (CN(C)C) and isobutane (CC(C)C), N···C, calculated (gas phase, molecules kept rigid in the shapes that they have in contact, zero with the same shapes far apart, ±0.4 kJ/mol)

| distance (Å) | energy (kJ/mol) |
| --- | --- |
| 3.41 | -6 |
| 3.61 | -11 |
| 3.81 | -12 |
| 4.01 | -11 |
| 4.21 | -10 |
| 4.51 | -8 |
| 4.81 | -6 |
| 5.31 | -3 |
| 5.81 | -2 |
| 6.81 | -1 |
| 7.81 | 0 |
| 9.81 | 0 |